# Reaction energies (computed, gas phase, 298.15 K, ±0.7 kcal/mol)

reaction: type | reaction enthalpy (kcal/mol)
- CC(=O)OCC(C)COC(C)=O + methane (C) -> CC(=O)OCC(C)C + methyl acetate (COC(C)=O): exchange of groups with methane | 6.4
- NCn1nnnc1NN + chlorine (ClCl) -> NNc1nnnn1C(N)Cl + hydrogen chloride (Cl): chlorination of a saturated carbon | -28.2